**Computed reaction enthalpies from bond strengths (gas phase, 298.15 K, bond dissociation enthalpies in kJ/mol, machine-learned potential, ±2 kJ/mol)**

CNc1c[nH]cn1 + ClCl (chlorine) → Cl (hydrogen chloride) + CNc1nc[nH]c1Cl; broken H-C in CNc1c[nH]cn1 464, Cl-Cl in ClCl (chlorine) 242; formed H-Cl in Cl (hydrogen chloride) 431, C-Cl in CNc1nc[nH]c1Cl 381; ΔH 706 - 812 = -106 kJ/mol

CNc1cc(Br)nnn1 + Br (hydrogen bromide) → BrBr (bromine) + CNc1ccnnn1; broken Br-C in CNc1cc(Br)nnn1 322, Br-H in Br (hydrogen bromide) 365; formed Br-Br in BrBr (bromine) 192, C-H in CNc1ccnnn1 451; ΔH 687 - 643 = 44 kJ/mol